## Vibrations (calculated, gas phase, harmonic)

### CC/N=C\C=C/CN, C6H12N2

Frequencies (harmonic, cm-1): 26, 49, 68, 143, 220, 240, 253, 290, 352, 406, 519, 551, 687, 756, 809, 848, 873, 916, 939, 1014, 1016, 1058, 1087, 1126, 1140, 1158, 1187, 1269, 1314, 1318, 1374, 1386, 1415, 1421, 1457, 1483, 1496, 1511, 1517, 1649, 1660, 1694, 3004, 3032, 3045, 3047, 3068, 3124, 3130, 3131, 3159, 3192, 3506, 3595
Zero-point energy: 464.9 kJ/mol
Entropy at 298.15 K (vibrations below 60 cm^-1 counted as 60): 406.4 J/(mol K)
Rotational constants (GHz): 8.177, 0.677, 0.654

### CC/N=C\C=C\CN, C6H12N2

Frequencies (harmonic, cm-1): 37, 73, 94, 145, 216, 227, 250, 305, 329, 368, 484, 615, 663, 749, 802, 859, 880, 922, 948, 952, 1008, 1059, 1122, 1139, 1141, 1174, 1183, 1270, 1313, 1325, 1377, 1390, 1391, 1412, 1420, 1478, 1483, 1496, 1511, 1663, 1669, 1702, 3002, 3032, 3045, 3046, 3065, 3096, 3124, 3130, 3132, 3188, 3506, 3592
Zero-point energy: 464.1 kJ/mol
Entropy at 298.15 K (vibrations below 60 cm^-1 counted as 60): 404.9 J/(mol K)
Rotational constants (GHz): 4.951, 0.768, 0.676